Calculated forces (eV/Å, ±0.009) and positions (Å), distorted molecules. Atoms in the order of the SMILES, hydrogens last

## O=C(CF)CCC(=O)c1cccs1

Energy above the relaxed shape: 1.596 eV

{"atoms": ["O", "C", "C", "F", "C", "C", "C", "O", "C", "C", "C", "C", "S", "H", "H", "H", "H", "H", "H", "H", "H", "H"],
 "forces": [[-1.401, 0.918, -0.881], [-0.568, -1.145, 1.352], [-3.208, 1.144, 0.753], [1.403, -1.11, 0.344], [3.433, -0.334, -0.616], [1.816, -1.731, 2.533], [5.171, 4.425, -9.129], [-2.814, -3.779, 7.743], [-1.437, 2.746, 0.58], [-0.443, -1.505, 1.904], [-0.541, -1.969, 1.675], [-0.206, 0.667, 0.057], [-0.075, -0.011, 0.575], [0.765, -0.794, -1.992], [0.785, 0.366, 0.748], [-0.423, 0.302, 1.082], [-0.727, 0.683, -1.541], [-0.705, 0.434, -1.821], [-2.338, 0.093, 0.342], [0.73, -0.269, -1.907], [0.648, 1.707, -1.549], [0.131, -0.839, -0.247]],
 "positions": [[-1.774, -1.761, -0.765], [-0.885, -2.377, -0.264], [-1.233, -3.555, 0.62], [-0.22, -4.389, 0.816], [0.499, -2.009, -0.372], [0.669, -0.514, -0.699], [0.071, 0.233, 0.531], [-0.177, -0.231, 1.521], [0.261, 1.69, 0.291], [0.645, 2.553, -0.761], [0.514, 3.929, -0.502], [-0.012, 4.15, 0.75], [-0.353, 2.702, 1.557], [-1.623, -3.129, 1.653], [-2.086, -4.078, 0.098], [0.943, -2.586, -1.245], [1.059, -2.348, 0.576], [0.084, -0.245, -1.513], [1.816, -0.314, -0.849], [1.08, 2.081, -1.571], [0.832, 4.672, -1.126], [-0.216, 5.134, 1.206]]}

## COC[C@H](Cc1ccc(C#N)cc1)N=O

Energy above the relaxed shape: 8.504 eV

{"atoms": ["C", "O", "C", "C", "C", "C", "C", "C", "C", "C", "N", "C", "C", "N", "O", "H", "H", "H", "H", "H", "H", "H", "H", "H", "H", "H", "H"],
 "forces": [[5.034, 7.371, -0.312], [-0.127, -3.908, -2.256], [4.209, -0.448, 1.89], [-3.632, -0.251, 1.272], [5.689, -2.029, 7.237], [-3.824, -8.388, 4.388], [9.731, -1.714, 6.247], [-1.793, 5.714, -3.913], [6.867, 8.415, -3.042], [-0.579, 1.061, -2.106], [2.119, 0.694, 1.139], [-9.536, -13.605, 8.453], [0.773, 4.616, -6.038], [-0.408, 3.019, -2.568], [-0.105, -1.756, 0.04], [-1.134, -1.73, 0.596], [0.309, -2.282, -0.052], [-3.063, -1.386, 0.465], [-2.44, -0.984, -0.449], [-3.254, 3.015, 0.97], [0.355, 1.39, 0.84], [-0.313, 1.337, -1.34], [-0.192, -0.201, -4.834], [-4.485, 6.192, -8.738], [-0.499, -2.82, 1.61], [1.566, 1.054, -0.849], [-1.269, -2.377, 1.351]],
 "positions": [[-2.221, -1.34, 2.584], [-1.844, -1.087, 1.234], [-1.899, 0.08, 0.505], [-1.942, -0.038, -0.983], [-0.897, -0.756, -1.606], [0.518, -0.104, -1.032], [1.106, 0.803, -1.688], [2.458, 1.135, -1.266], [2.959, 0.674, -0.119], [4.16, 1.075, 0.537], [5.195, 1.514, 0.731], [2.53, -0.338, 0.376], [1.213, -0.808, 0.154], [-1.854, 1.296, -1.473], [-1.95, 2.289, -0.759], [-2.011, -2.342, 2.753], [-2.965, -0.535, 2.925], [-1.085, -0.807, 3.003], [-0.906, 0.723, 0.77], [-2.75, 0.476, 0.835], [-2.865, -0.566, -1.407], [-0.857, -1.781, -1.063], [-0.76, -0.848, -2.572], [0.782, 1.326, -2.336], [2.856, 2.149, -1.818], [2.748, -0.896, 1.321], [0.877, -1.696, 0.497]]}